Geometry (computed, gas phase, Å, at the energy minimum)

22
C7H14O
H 0.4602 -0.5406 1.7251
H 0.0118 1.6968 0.8048
C -0.5147 1.4508 -0.1198
C 1.7282 0.3416 -0.6165
H 2.4115 -1.4401 0.3426
C 0.3416 -1.2340 0.8887
H -1.7805 -1.6430 0.7721
C 1.4867 -1.0764 -0.1102
H -1.0497 2.3538 -0.4138
H -2.7915 0.1907 1.7164
C -1.0323 -1.0427 0.2472
H 2.5116 0.3055 -1.3767
C -1.5523 0.3911 0.2205
H 0.8520 1.9681 -1.6847
O -2.0629 0.7752 1.4986
H 1.2847 -1.7311 -0.9636
H 0.3966 -2.2377 1.3128
H -2.3624 0.4396 -0.5163
C 0.5065 1.0603 -1.1884
H -1.0042 -1.4293 -0.7752
H 0.0371 0.4508 -1.9663
H 2.1221 0.9503 0.2026
SMILES: OC1CCCCCC1

25
C8H16O
H -0.6713 -2.0950 -1.1512
H 2.4287 1.1436 -0.0850
H 0.0147 0.6501 1.7118
C 0.5657 -1.7518 0.5602
C -1.0512 0.6628 -0.9394
C -0.8075 -1.7722 -0.1145
H 2.4350 0.3398 1.4668
H 0.1831 2.4128 -0.7704
H 1.3490 -0.7094 -1.1581
H 0.4598 -1.4824 1.6144
C -0.3577 1.7349 -0.1011
H 0.9356 -2.7784 0.5537
H 2.5748 -1.3643 -0.1181
C 1.8306 0.5057 0.5713
H -0.3586 0.2538 -1.6798
H 0.8970 2.1406 1.5663
H -2.6003 -0.7198 -0.5781
H -1.1598 2.3178 0.3590
C 0.5788 1.2602 1.0042
H -1.8198 2.0337 -2.0999
O -2.1487 1.2577 -1.6408
H -1.4074 -2.5472 0.3673
C 1.6130 -0.8492 -0.1089
C -1.6363 -0.4876 -0.1247
H -1.8470 -0.1563 0.8950
SMILES: OC1CCCCCCC1

21
C6H10F3NO
N -0.9001 0.2203 0.2517
H 0.4557 1.2840 -1.8004
F -2.3158 -1.4195 1.0794
C 0.7385 0.2643 -1.5359
O -0.1453 -1.7977 -0.8161
H 0.3780 -0.8325 1.5730
H 2.1951 -0.7395 -0.3186
H 1.1263 1.9623 0.6196
H 1.0441 -0.2518 -2.4446
C 0.1329 0.1977 1.2993
F -3.0860 0.0624 -0.2714
C 1.8633 0.2821 -0.5084
H -1.3223 -0.3407 -1.6882
F -2.5428 0.6124 1.7436
C -0.4919 -0.4335 -0.9901
H 2.1446 0.8715 1.5568
C 1.3721 0.9119 0.7886
C -2.1798 -0.1167 0.6912
H -0.2651 0.7024 2.1746
H 2.7162 0.8347 -0.9017
H -0.9176 -2.2742 -0.5024
SMILES: O[C@@H]1CCCCN1C(F)(F)F

47
C16H25F3N2O
H -0.1189 4.8835 1.9113
H -2.5170 -1.9485 -2.4180
C 1.3360 4.2911 3.3743
F -0.5037 -4.7832 0.0408
H 0.2102 -2.0529 -5.0874
O 2.2648 2.8198 0.8043
F -1.5286 -5.4292 -1.7499
H 1.5418 5.2137 1.4394
H -1.0648 -0.5407 -1.9310
H 0.4137 3.7438 5.2534
H -0.5647 -0.9187 -4.0209
H 1.7123 -1.4946 -1.1413
C 0.1532 2.0458 1.6566
C 0.3414 3.4733 4.1992
H -0.6709 3.7446 3.8903
H -0.4057 1.4738 4.4254
C -0.1706 -1.9384 -4.0718
N -1.1793 -3.2324 -1.4470
H -1.8979 -1.8404 -0.0184
H -0.9052 -3.9541 -4.0484
C 0.9962 -2.1087 -3.0852
C 0.8979 4.4775 1.9221
H 1.3406 -0.1727 -2.2199
H 0.4993 3.4695 0.0774
C -1.3079 -2.9483 -3.9113
C -2.0573 -2.9237 -2.5871
H -2.8748 -3.6435 -2.6234
H 1.3083 1.6481 4.7986
N 0.9434 1.5168 2.7770
H 1.4314 5.2810 3.8224
H -0.2759 -2.4818 0.2670
H 2.4877 2.2654 1.5658
H 1.9337 -1.9328 -3.6151
C 0.9915 -1.1519 -1.8868
H 0.9455 0.5079 2.7379
C -0.9614 -2.1378 -0.5047
F -2.6230 -4.4942 -0.1538
C 0.9376 3.2301 1.0472
C -0.2070 0.1418 -0.1800
H -0.8277 2.4008 1.9934
C -0.0565 1.0003 0.6553
C -0.3545 -0.9114 -1.1882
H 2.3280 3.8362 3.4145
C -1.4509 -4.4542 -0.8401
C 0.5248 1.9597 4.1066
H 1.0236 -3.1411 -2.7420
H -2.0386 -2.7894 -4.7083
SMILES: O[C@@H]1CCCCN[C@@H]1C#C[C@H]1CCCCCN(C(F)(F)F)C1